# Conformers (calculated, gas phase, atoms numbered as in the SMILES, hydrogens last, ±0.1 kcal/mol)

## CN(CC1CC1)C(=O)CCc1ccccc1

conformer	shape	energy above the lowest (kcal/mol)
1	C1-N2-C3-C4 82°; N2-C3-C4-C5 -154°; C1-N2-C7-O8 5°; N2-C7-C9-C10 130°; C7-C9-C10-C11 -69°	0.00
2	C1-N2-C3-C4 72°; N2-C3-C4-C5 78°; C1-N2-C7-O8 -180°; N2-C7-C9-C10 106°; C7-C9-C10-C11 -67°	0.98
3	C1-N2-C3-C4 79°; N2-C3-C4-C5 -157°; C1-N2-C7-O8 -174°; N2-C7-C9-C10 -152°; C7-C9-C10-C11 72°	1.62
4	C1-N2-C3-C4 70°; N2-C3-C4-C5 78°; C1-N2-C7-O8 -171°; N2-C7-C9-C10 -179°; C7-C9-C10-C11 178°	1.67
5	C1-N2-C3-C4 74°; N2-C3-C4-C5 -158°; C1-N2-C7-O8 5°; N2-C7-C9-C10 179°; C7-C9-C10-C11 180°	2.01

## CN(CC1CC1)C(=O)CCl

conformer	shape	energy above the lowest (kcal/mol)
1	C1-N2-C3-C4 -69°; N2-C3-C4-C5 -146°; C1-N2-C7-O8 173°; N2-C7-C9-Cl10 72°	0.00
2	C1-N2-C3-C4 66°; N2-C3-C4-C5 -89°; C1-N2-C7-O8 3°; N2-C7-C9-Cl10 73°	0.19
3	C1-N2-C3-C4 71°; N2-C3-C4-C5 149°; C1-N2-C7-O8 -171°; N2-C7-C9-Cl10 72°	0.22
4	C1-N2-C3-C4 80°; N2-C3-C4-C5 -156°; C1-N2-C7-O8 -171°; N2-C7-C9-Cl10 -74°	0.26
5	C1-N2-C3-C4 82°; N2-C3-C4-C5 -156°; C1-N2-C7-O8 -168°; N2-C7-C9-Cl10 68°	0.47